Conformers, calculated (gas phase, atoms numbered as in the SMILES, hydrogens last, machine-learned potential, ±0.1 kcal/mol)

**CN(C)C(=O)[C@@]12COCN[C@]1(OC(F)(F)F)C[C@@H](Cl)C2**

| conformer | shape | ΔE (kcal/mol) |
| --- | --- | --- |
| 1 | C1-N2-C4-O5 -4°; N2-C4-C6-C7 91°; N10-C11-O12-C13 -39°; C11-O12-C13-F14 -47°; C4 on C6 axial; C20 on C6 equatorial; O12 on C11 equatorial; C17 on C11 axial; hydrogen bond N10-H···O5 2.11 Å | 0.00 |
| 2 | C1-N2-C4-O5 166°; N2-C4-C6-C7 -54°; N10-C11-O12-C13 -49°; C11-O12-C13-F14 -161° | 2.94 |
| 3 | C1-N2-C4-O5 0°; N2-C4-C6-C7 -178°; N10-C11-O12-C13 42°; C11-O12-C13-F14 36° | 3.81 |
| 4 | C1-N2-C4-O5 4°; N2-C4-C6-C7 143°; N10-C11-O12-C13 -45°; C11-O12-C13-F14 81°; C4 on C6 axial; C20 on C6 equatorial; O12 on C11 equatorial; C17 on C11 axial | 4.34 |
| 5 | C1-N2-C4-O5 -6°; N2-C4-C6-C7 95°; N10-C11-O12-C13 58°; C11-O12-C13-F14 -164°; C4 on C6 axial; C20 on C6 equatorial; O12 on C11 equatorial; C17 on C11 axial; hydrogen bond N10-H···O5 2.14 Å | 5.49 |

**CN(C)C(=O)[C@@]12COCN[C@]1(OC(F)(F)F)C[C@H](Cl)C2**

| conformer | shape | ΔE (kcal/mol) |
| --- | --- | --- |
| 1 | C1-N2-C4-O5 155°; N2-C4-C6-C7 -32°; N10-C11-O12-C13 -78°; C11-O12-C13-F14 -80°; C4 on C6 equatorial; C20 on C6 axial; O12 on C11 axial; C17 on C11 equatorial | 0.00 |
| 2 | C1-N2-C4-O5 159°; N2-C4-C6-C7 -31°; N10-C11-O12-C13 -47°; C11-O12-C13-F14 -164° | 1.06 |
| 3 | C1-N2-C4-O5 -151°; N2-C4-C6-C7 44°; N10-C11-O12-C13 -84°; C11-O12-C13-F14 -78°; C4 on C6 equatorial; C20 on C6 axial; O12 on C11 axial; C17 on C11 equatorial | 1.80 |
| 4 | C1-N2-C4-O5 0°; N2-C4-C6-C7 -28°; N10-C11-O12-C13 -80°; C11-O12-C13-F14 -78° | 2.50 |

**CN(C)C(=O)[C@@H]1CNc2nc(C(N)=O)ncc2C1**

| conformer | shape | ΔE (kcal/mol) |
| --- | --- | --- |
| 1 | C1-N2-C4-O5 2°; N2-C4-C6-C7 -159°; N10-C11-C12-N13 -178°; C11-C12-N13-H29 -179° | 0.00 |
| 2 | C1-N2-C4-O5 -3°; N2-C4-C6-C7 -160°; N10-C11-C12-N13 -179°; C11-C12-N13-H29 -1° | 0.06 |
| 3 | C1-N2-C4-O5 -179°; N2-C4-C6-C7 -82°; N10-C11-C12-N13 -180°; C11-C12-N13-H29 -179° | 0.34 |
| 4 | C1-N2-C4-O5 -3°; N2-C4-C6-C7 -158°; N10-C11-C12-N13 1°; C11-C12-N13-H29 -1° | 1.40 |
| 5 | C1-N2-C4-O5 168°; N2-C4-C6-C7 -67°; N10-C11-C12-N13 -175°; C11-C12-N13-H29 -4° | 1.86 |

**CN(C)C(=O)[C@@H]1NN(CCO)[C@@H](F)[C@@H]1[Si](C)(C)C**

| conformer | shape | ΔE (kcal/mol) |
| --- | --- | --- |
| 1 | C1-N2-C4-O5 2°; N2-C4-C6-N7 -157°; N7-N8-C9-C10 -168°; N8-C9-C10-O11 56°; C9-C10-O11-H31 -34°; hydrogen bond N7-H···O5 2.15 Å | 0.00 |
| 2 | C1-N2-C4-O5 -7°; N2-C4-C6-N7 -61°; N7-N8-C9-C10 -69°; N8-C9-C10-O11 -54°; C9-C10-O11-H31 39° | 0.81 |
| 3 | C1-N2-C4-O5 177°; N2-C4-C6-N7 -66°; N7-N8-C9-C10 -59°; N8-C9-C10-O11 77°; C9-C10-O11-H31 -42° | 0.91 |
| 4 | C1-N2-C4-O5 174°; N2-C4-C6-N7 -64°; N7-N8-C9-C10 -72°; N8-C9-C10-O11 179°; C9-C10-O11-H31 67° | 3.47 |
| 5 | C1-N2-C4-O5 2°; N2-C4-C6-N7 -69°; N7-N8-C9-C10 -176°; N8-C9-C10-O11 172°; C9-C10-O11-H31 172° | 4.99 |

**CN(C)C(=O)[C@@H]1NN(CCO)[C@@H](F)[C@H]1[Si](C)(C)C**

| conformer | shape | ΔE (kcal/mol) |
| --- | --- | --- |
| 1 | C1-N2-C4-O5 4°; N2-C4-C6-N7 -88°; N7-N8-C9-C10 69°; N8-C9-C10-O11 -69°; C9-C10-O11-H31 48° | 0.00 |
| 2 | C1-N2-C4-O5 -170°; N2-C4-C6-N7 -86°; N7-N8-C9-C10 73°; N8-C9-C10-O11 58°; C9-C10-O11-H31 -41° | 0.67 |
| 3 | C1-N2-C4-O5 3°; N2-C4-C6-N7 -89°; N7-N8-C9-C10 166°; N8-C9-C10-O11 -60°; C9-C10-O11-H31 53° | 0.79 |
| 4 | C1-N2-C4-O5 3°; N2-C4-C6-N7 -88°; N7-N8-C9-C10 162°; N8-C9-C10-O11 69°; C9-C10-O11-H31 -76° | 1.18 |
| 5 | C1-N2-C4-O5 -6°; N2-C4-C6-N7 -78°; N7-N8-C9-C10 -54°; N8-C9-C10-O11 74°; C9-C10-O11-H31 -46° | 2.65 |

**CN(C)C(=O)[C@@H]1NN(CCO)[C@H](F)[C@@H]1[Si](C)(C)C**

| conformer | shape | ΔE (kcal/mol) |
| --- | --- | --- |
| 1 | C1-N2-C4-O5 -173°; N2-C4-C6-N7 -155°; N7-N8-C9-C10 69°; N8-C9-C10-O11 -69°; C9-C10-O11-H31 46° | 0.00 |
| 2 | C1-N2-C4-O5 -169°; N2-C4-C6-N7 -155°; N7-N8-C9-C10 -77°; N8-C9-C10-O11 -60°; C9-C10-O11-H31 48°; hydrogen bond N7-H···O5 2.11 Å | 1.52 |
| 3 | C1-N2-C4-O5 -169°; N2-C4-C6-N7 -154°; N7-N8-C9-C10 -157°; N8-C9-C10-O11 57°; C9-C10-O11-H31 -42°; hydrogen bond N7-H···O5 2.11 Å | 2.74 |
| 4 | C1-N2-C4-O5 -5°; N2-C4-C6-N7 -155°; N7-N8-C9-C10 71°; N8-C9-C10-O11 178°; C9-C10-O11-H31 171° | 3.74 |